**Geometry (calculated, isolated molecules, Å, at the energy minimum)**

20
C9H8ClNO
H -2.2603 -1.2053 1.5096
C -1.7761 -1.2202 0.5459
C 0.0560 -0.5377 -0.9417
H -0.0259 -1.2852 -2.9692
H -2.1379 -2.5251 -2.5771
N 1.4312 2.8779 1.7349
Cl -3.7681 -2.8151 -0.3041
H 1.9762 0.5424 -1.4750
C -2.2964 -1.9290 -0.5262
C 1.1818 0.7151 0.5318
C -1.6791 -1.9569 -1.7821
C 2.0537 1.6202 1.3290
C -0.4992 -1.2623 -1.9981
H 2.9418 1.8403 0.7393
C -0.5987 -0.5382 0.2927
H 2.3833 1.1022 2.2298
H 0.6147 2.6871 2.3010
C 1.2179 0.2926 -0.7535
H 1.1039 3.3767 0.9175
O 0.0810 0.2207 1.1954

Structure: NCc1cc2ccc(Cl)cc2o1

25
C10H11N3Si
C 0.1388 -1.4715 0.1351
N -1.5196 3.1715 1.2133
H -4.0686 2.7756 2.8340
N -1.3206 0.8239 0.8243
H 1.3905 2.4551 -0.2966
H 2.9667 -3.5721 -2.5515
C -0.1287 0.9981 0.2349
H -4.6223 1.3018 1.0092
C 0.4181 2.2810 0.1376
H 0.0491 4.3490 0.5821
C -0.3241 3.3341 0.6370
C 0.7642 -2.6138 -0.3321
C -1.9594 1.9071 1.2885
H 1.9389 -4.5129 -1.6356
Si -3.6426 1.5890 2.0744
C 2.2387 -1.2588 -1.6622
H -3.5432 0.4182 2.9641
H 0.4365 -3.5870 0.0096
C 1.6129 -0.1189 -1.1845
H -0.6838 -1.5466 0.8307
N 2.4826 -3.6678 -1.6755
H 1.9471 0.8430 -1.5475
H 3.0534 -1.1716 -2.3693
C 0.5534 -0.2020 -0.2781
C 1.8220 -2.5243 -1.2421

Structure: Nc1ccc(-c2ccnc([SiH3])n2)cc1

22
C10H8N4
C -0.6532 -3.5834 1.7568
N 1.9543 1.5666 -1.1426
C -0.1955 0.8236 -0.3217
N 2.1500 3.7060 -2.1506
H -0.1837 -4.5076 2.0673
H 3.6947 2.3632 -1.8925
C -1.8885 -1.2902 1.0036
H 1.1593 -2.7338 0.9806
C 0.1007 -2.5877 1.1470
C -0.5184 -1.4024 0.7519
N -1.9609 -3.4806 1.9966
H -2.4405 -0.4033 0.7282
H -1.2331 1.1079 -0.2174
N 0.0468 2.9607 -1.3441
H -3.6120 -2.2683 1.8179
C 0.6502 1.8259 -0.9661
C -2.5510 -2.3407 1.6176
H 1.3286 -0.5645 -0.0368
C 0.8466 3.8503 -1.9249
H 0.3925 4.7796 -2.2430
C 0.2747 -0.3572 0.1057
C 2.6383 2.5361 -1.7334

Structure: C(=C\c1ncncn1)/c1ccncc1

33
C11H21N
C 0.2714 0.3255 -1.6607
H -0.4419 2.9841 -1.2375
H 0.5567 0.1749 1.1303
H -1.4257 -0.6704 3.3045
H -1.1066 0.6152 1.5021
N 1.6891 0.4617 -1.3348
H -1.6075 0.9361 -0.8713
C -0.5626 0.9565 -0.5418
H 1.8805 2.3831 -2.2311
H 2.2366 -0.0327 -2.0277
H 1.0391 -1.9524 -0.2045
C 1.3589 2.5604 -0.1571
C -1.6868 -1.6659 2.9488
H -1.1076 -1.1970 -2.2383
C -0.0873 -1.1422 -1.8484
C -0.4678 0.1461 0.7503
C 2.0988 1.8605 -1.2852
H -1.9094 -1.3434 0.2150
C -0.8629 -1.3153 0.5490
H -0.3034 -2.9660 -0.7209
H -0.9687 -3.1752 1.6017
H 3.1757 1.9032 -1.1233
H -2.7206 -1.6355 2.6018
H 0.0380 0.8678 -2.5933
C 0.0017 -1.9313 -0.5477
C -0.7560 -2.1287 1.8356
H 0.2808 -2.0957 2.1835
H -1.6417 -2.3415 3.8020
H 1.6352 3.6157 -0.1322
H 1.6660 2.1198 0.7924
H -0.6867 2.8488 0.4971
H 0.5634 -1.5828 -2.6090
C -0.1484 2.4164 -0.3491

Structure: CC[C@@H]1CC[C@@H]2NCCC[C@@H]2C1

33
C11H21N
H 0.1808 0.0923 -2.8085
C 0.3516 1.6672 0.2221
H -0.0696 -2.0170 1.5341
H 0.6434 3.7880 0.3064
C 0.1675 1.6368 -1.2901
H 1.7662 0.4568 -2.1443
H -0.8998 1.7340 -1.5093
N 0.4279 -2.0833 -1.7190
C 0.0255 3.0373 0.8051
H 0.0382 4.1327 2.6772
H 0.6586 2.4955 -1.7512
H -1.8092 -1.8362 1.3839
C 0.2393 3.1270 2.3103
H 1.4074 1.4586 0.4341
C -0.8867 -1.9392 0.8081
H -1.7754 -3.1911 -0.7082
C -0.5014 0.5561 0.8539
H 1.4449 -0.9133 -0.2758
C 0.7117 0.3342 -1.8864
H 1.2688 2.8762 2.5695
C -0.9107 -3.2032 -0.0418
H -1.5181 -0.5586 -0.6999
H 0.3337 -4.1514 -1.5329
H -0.9887 -4.0878 0.5923
C 0.5609 -0.8587 -0.9360
H 1.2080 -2.1561 -2.3599
H -0.4147 2.4416 2.8478
C -0.6572 -0.6882 -0.0352
H -1.4954 0.9563 1.0784
C 0.3512 -3.2756 -0.8847
H -0.0664 0.2592 1.8115
H -1.0139 3.2806 0.5642
H 1.2216 -3.3706 -0.2156

Structure: CC[C@@H]1CC[C@@H]2NCCC[C@H]2C1

33
C11H21N
C -0.2438 -0.1810 0.8323
H -3.7293 0.4187 2.4420
H -0.1059 -0.5054 -3.0760
H -2.2650 0.0574 -1.9568
C -2.7623 0.6533 1.9978
H -3.4578 0.2296 0.1279
H -1.5591 -1.3957 -1.2611
N -2.6676 -0.0213 0.7084
H -1.3204 1.4040 -0.1011
C 2.3964 -0.1675 -2.0353
C -1.4198 -0.3172 -1.3730
C 3.6553 -0.7137 -1.3748
H -0.3566 -1.2674 0.9290
C 1.1049 -0.4946 -1.2914
H 0.5314 0.0378 2.8347
H -1.7554 -0.8889 3.0791
H -0.0178 1.0495 -2.2673
H -2.6979 1.7486 1.8935
H -0.1216 1.5132 2.1387
H 1.1932 1.2007 0.0255
C -1.4319 0.3083 0.0103
H 2.4754 0.9193 -2.1375
H 1.0400 -1.5852 -1.1851
H -1.6844 0.6914 3.8593
H 3.5727 -1.7896 -1.2149
C -1.6313 0.1804 2.8968
H 1.8964 -0.2547 0.7128
H 3.8387 -0.2466 -0.4084
H 2.3213 -0.5666 -3.0501
C 1.0646 0.1140 0.1088
H 4.5312 -0.5357 -1.9972
C -0.2852 0.4334 2.2268
C -0.1086 -0.0284 -2.0936

Structure: CC[C@@H]1CC[C@H]2NCCC[C@@H]2C1